**Computed proton affinities (gas phase, 298.15 K, ±0.5 kcal/mol)**

OB(O)PCCF:

| ion formed | atom | proton affinity (kcal/mol) |
| --- | --- | --- |
| OB(O)[PH2+]CCF | P | 214.0 |
| OB([OH2+])PCCF | O | 191.5 |

Cc1cocc1C=O:

| ion formed | atom | proton affinity (kcal/mol) |
| --- | --- | --- |
| Cc1cocc1C=[OH+] | O | 201.6 |

CC(C)CC=NCC1CC1:

| ion formed | atom | proton affinity (kcal/mol) |
| --- | --- | --- |
| CC(C)CC=[NH+]CC1CC1 | N | 230.6 |